## Conformers (calculated, isolated molecules, atoms numbered as in the SMILES, hydrogens last, ±0.004 eV)

### C=C[C@@]1(CO)CCC[C@@H](C(N)=O)N1

| conformer | shape | ΔE (eV) |
| --- | --- | --- |
| 1 | C1-C2-C3-C4 118°; C2-C3-C4-O5 -66°; C3-C4-O5-H19 60°; C8-C9-C10-N11 101°; C9-C10-N11-H27 -6°; C2 on C3 equatorial; C4 on C3 axial; C10 on C9 equatorial | 0.000 |
| 2 | C1-C2-C3-C4 -21°; C2-C3-C4-O5 -64°; C3-C4-O5-H19 61°; C8-C9-C10-N11 102°; C9-C10-N11-H27 -5°; C2 on C3 equatorial; C4 on C3 axial; C10 on C9 equatorial | 0.027 |
| 3 | C1-C2-C3-C4 131°; C2-C3-C4-O5 -67°; C3-C4-O5-H19 -172°; C8-C9-C10-N11 99°; C9-C10-N11-H27 -173°; C2 on C3 equatorial; C4 on C3 axial; C10 on C9 equatorial | 0.059 |
| 4 | C1-C2-C3-C4 -1°; C2-C3-C4-O5 -69°; C3-C4-O5-H19 -165°; C8-C9-C10-N11 100°; C9-C10-N11-H27 -3°; C2 on C3 equatorial; C4 on C3 axial; C10 on C9 equatorial | 0.070 |

### C=C[C@@]1(CO)CCC[C@H](C(N)=O)N1

| conformer | shape | ΔE (eV) |
| --- | --- | --- |
| 1 | C1-C2-C3-C4 96°; C2-C3-C4-O5 -180°; C3-C4-O5-H19 170°; C8-C9-C10-N11 -149°; C9-C10-N11-H27 -1°; C2 on C3 axial; C4 on C3 equatorial; C10 on C9 equatorial | 0.000 |
| 2 | C1-C2-C3-C4 -103°; C2-C3-C4-O5 -170°; C3-C4-O5-H19 -82°; C8-C9-C10-N11 -148°; C9-C10-N11-H27 -1°; C2 on C3 axial; C4 on C3 equatorial; C10 on C9 equatorial | 0.006 |
| 3 | C1-C2-C3-C4 98°; C2-C3-C4-O5 -64°; C3-C4-O5-H19 58°; C8-C9-C10-N11 16°; C9-C10-N11-H27 -176°; C2 on C3 axial; C4 on C3 equatorial; C10 on C9 equatorial | 0.039 |
| 4 | C1-C2-C3-C4 -110°; C2-C3-C4-O5 -61°; C3-C4-O5-H19 -93°; C8-C9-C10-N11 -99°; C9-C10-N11-H27 170°; C2 on C3 axial; C4 on C3 equatorial; C10 on C9 equatorial | 0.056 |

### C=C[C@@]1(CS[C@@]23CCCC[C@H]2C3)CCC[C@@H]2CC[C@H]21

| conformer | shape | ΔE (eV) |
| --- | --- | --- |
| 1 | C1-C2-C3-C4 -124°; C2-C3-C4-S5 72°; C3-C4-S5-C6 -76°; C4-S5-C6-C7 114° | 0.000 |
| 2 | C1-C2-C3-C4 -112°; C2-C3-C4-S5 59°; C3-C4-S5-C6 154°; C4-S5-C6-C7 95° | 0.002 |
| 3 | C1-C2-C3-C4 -106°; C2-C3-C4-S5 -166°; C3-C4-S5-C6 -80°; C4-S5-C6-C7 115° | 0.005 |
| 4 | C1-C2-C3-C4 9°; C2-C3-C4-S5 176°; C3-C4-S5-C6 161°; C4-S5-C6-C7 92° | 0.041 |
| 5 | C1-C2-C3-C4 8°; C2-C3-C4-S5 -175°; C3-C4-S5-C6 -84°; C4-S5-C6-C7 118° | 0.066 |

### C=C[C@@]1(Cl)[C@@H](NN)C[C@H](Cl)[C@@H]2CNCC[C@H]21

| conformer | shape | ΔE (eV) |
| --- | --- | --- |
| 1 | C1-C2-C3-Cl4 10°; C3-C5-N6-N7 -160°; C5-N6-N7-H22 31°; C2 on C3 axial; Cl4 on C3 equatorial; N6 on C5 equatorial; Cl10 on C9 axial; C12 on C11 equatorial; C15 on C16 equatorial; C9 on C11 equatorial; C3 on C16 equatorial | 0.000 |
| 2 | C1-C2-C3-Cl4 -115°; C3-C5-N6-N7 -155°; C5-N6-N7-H22 32°; C2 on C3 axial; Cl4 on C3 equatorial; N6 on C5 equatorial; Cl10 on C9 axial; C12 on C11 equatorial; C15 on C16 equatorial; C9 on C11 equatorial; C3 on C16 equatorial | 0.045 |
| 3 | C1-C2-C3-Cl4 127°; C3-C5-N6-N7 -168°; C5-N6-N7-H22 -157°; C2 on C3 axial; Cl4 on C3 equatorial; N6 on C5 equatorial; Cl10 on C9 axial; C12 on C11 equatorial; C15 on C16 equatorial; C9 on C11 equatorial; C3 on C16 equatorial | 0.098 |
| 4 | C1-C2-C3-Cl4 127°; C3-C5-N6-N7 -165°; C5-N6-N7-H22 31°; C2 on C3 axial; Cl4 on C3 equatorial; N6 on C5 equatorial; Cl10 on C9 axial; C12 on C11 equatorial; C15 on C16 equatorial; C9 on C11 equatorial; C3 on C16 equatorial | 0.101 |
| 5 | C1-C2-C3-Cl4 4°; C3-C5-N6-N7 89°; C5-N6-N7-H22 -140°; C2 on C3 axial; Cl4 on C3 equatorial; N6 on C5 equatorial; Cl10 on C9 axial; C12 on C11 equatorial; C15 on C16 equatorial; C9 on C11 equatorial; C3 on C16 equatorial | 0.142 |